# Geometry and vibrations, calculated (isolated molecules, Å, at the energy minimum)

## C=C(CO/C=C/C(C)C)Oc1ccccc1, C14H18O2

34
C=C(CO/C=C/C(C)C)Oc1ccccc1
H 0.7151 0.6806 -0.3533
C -5.1242 -0.3907 -2.1849
H 3.8998 -2.0156 2.9941
C 4.2521 -0.8957 1.1632
O -1.6081 0.2323 -1.3879
H -2.6394 2.5584 -1.9209
H -4.9971 2.9680 -2.6157
H 2.6240 -0.4908 -0.2631
C -2.1631 0.2174 0.9578
H 4.9887 0.4543 -0.3746
H 5.5248 -1.3492 2.8401
C -1.3078 0.1054 -0.0538
C 5.1139 0.2763 0.6933
H 4.5839 -1.7852 0.6173
C -5.5554 0.8997 -2.4777
O 0.4945 -0.3689 1.4109
H -3.4516 -1.6131 -1.5698
H -5.8115 -1.2215 -2.2587
C -4.6666 1.9652 -2.3857
H 1.9531 -0.7573 2.7266
H -6.5783 1.0728 -2.7790
C -3.3480 1.7465 -1.9991
C -3.8081 -0.6195 -1.8013
C 1.8092 -0.6041 1.6676
H 4.1785 -0.2877 3.2414
C -2.9336 0.4547 -1.7141
C 4.4705 -1.1547 2.6468
H -3.2095 0.4236 0.7997
C 0.1589 -0.1670 0.0603
H 0.4090 -1.0507 -0.5355
H 4.8301 1.1874 1.2217
H -1.7876 0.0990 1.9600
H 6.1698 0.0834 0.8841
C 2.8140 -0.6532 0.7904

Frequencies (harmonic, cm-1): 20, 24, 39, 53, 65, 102, 110, 156, 186, 230, 254, 283, 289, 308, 336, 371, 399, 419, 446, 482, 503, 512, 547, 617, 623, 667, 705, 745, 778, 822, 837, 844, 851, 853, 919, 930, 947, 966, 977, 983, 984, 1002, 1003, 1021, 1041, 1045, 1060, 1090, 1101, 1152, 1172, 1179, 1216, 1242, 1248, 1261, 1285, 1316, 1316, 1344, 1350, 1366, 1380, 1405, 1418, 1421, 1446, 1488, 1496, 1500, 1510, 1511, 1520, 1530, 1642, 1645, 1705, 1720, 3006, 3006, 3028, 3032, 3045, 3104, 3108, 3109, 3115, 3174, 3184, 3185, 3193, 3203, 3208, 3214, 3217, 3286
Zero-point energy: 181.2 kcal/mol
Entropy at 298.15 K (vibrations below 60 cm^-1 counted as 60): 540.8 J/(mol K)
Rotational constants (GHz): 1.957, 0.157, 0.152

## C=C(CO/C=C\C(C)C)Oc1ccccc1, C14H18O2

34
C=C(CO/C=C\C(C)C)Oc1ccccc1
H 5.3128 2.4655 -0.1340
H 3.3486 -0.1412 1.9728
C 1.5630 0.7751 1.5079
C -3.5282 -1.7616 0.5255
H -3.0723 -1.9340 1.4898
C -4.3498 -2.7121 -0.0715
C 4.7182 2.0541 0.6822
C -4.6721 -1.2566 -1.9632
H 1.0190 0.3299 2.3331
C 4.3064 -0.0273 -0.6588
C -0.5483 -0.4317 -0.6179
H -4.5437 -3.6460 0.4361
C -1.1831 0.4192 0.1834
H 0.5114 -0.3063 -0.7672
C 2.8499 0.5234 1.2775
H -0.8029 1.4948 1.9759
H 4.2607 2.8789 1.2264
C 3.6563 1.0931 0.1497
H 5.3953 1.5343 1.3626
C -4.9214 -2.4621 -1.3145
H 3.5577 -0.7043 -1.0686
H -5.1177 -1.0581 -2.9274
C -0.5508 1.5688 0.9132
H 4.8913 0.3793 -1.4841
C -3.2927 -0.5642 -0.1328
H -0.9659 2.5037 0.5394
H -3.6473 0.6434 -1.8586
O 0.8434 1.6402 0.7308
O -2.5216 0.4044 0.4853
H -5.5603 -3.2017 -1.7747
H 4.9783 -0.6119 -0.0275
H 2.9808 1.6504 -0.5013
C -3.8534 -0.2999 -1.3737
H -1.0616 -1.2392 -1.1156

Frequencies (harmonic, cm-1): 12, 17, 20, 40, 52, 76, 98, 137, 232, 239, 248, 262, 273, 307, 347, 391, 398, 419, 428, 481, 501, 549, 574, 623, 624, 705, 715, 741, 757, 777, 832, 843, 846, 848, 902, 928, 932, 934, 952, 974, 981, 983, 991, 1004, 1021, 1042, 1066, 1090, 1140, 1165, 1172, 1180, 1191, 1202, 1245, 1259, 1281, 1316, 1321, 1344, 1344, 1357, 1399, 1412, 1418, 1429, 1443, 1488, 1493, 1497, 1499, 1509, 1516, 1529, 1642, 1645, 1710, 1724, 3022, 3026, 3028, 3060, 3097, 3102, 3105, 3112, 3117, 3152, 3175, 3180, 3186, 3194, 3203, 3209, 3214, 3279
Zero-point energy: 180.9 kcal/mol
Entropy at 298.15 K (vibrations below 60 cm^-1 counted as 60): 544.6 J/(mol K)
Rotational constants (GHz): 1.453, 0.183, 0.177

## C=C(CO/C=C/C(C)C)c1ccc(C)cc1, C15H20O

36
C=C(CO/C=C/C(C)C)c1ccc(C)cc1
C 0.0622 0.9950 0.2169
C 0.3123 2.5120 -1.5503
H -2.0848 -2.0713 4.6535
H -1.5032 1.8530 -4.4272
C -0.6028 -2.9940 3.4075
H 2.0500 1.5860 -5.5370
C 0.4288 1.5794 -2.4981
C 0.4531 -1.4981 1.8184
C -0.7863 -4.3690 3.9838
H 0.9866 0.4757 -0.0575
H -0.4386 1.6753 -5.8291
C 0.6125 1.9284 -3.9464
H 0.9201 -3.5775 2.0170
H -0.7611 0.4803 -0.2913
H 0.3866 0.5243 -2.2550
C -0.3048 -0.4171 2.2765
H -0.1248 3.0203 2.0078
H -1.0733 -4.3207 5.0328
H -1.5691 -4.9107 3.4514
O 0.1339 2.3347 -0.2160
H 2.7770 1.7527 -3.9325
H 0.6517 3.0180 -4.0308
H 1.1840 -1.3563 1.0345
H -0.6451 0.3365 -4.7000
H 1.9319 0.2682 -4.3714
C 1.9237 1.3544 -4.4792
H -0.3474 1.9721 3.5225
H 0.3504 3.5671 -1.7865
C -0.2165 2.0420 2.4523
C -1.3640 -1.9167 3.8607
C 0.3090 -2.7613 2.3806
C -0.1511 0.9391 1.7023
H -1.8417 0.1607 3.6557
C -0.5660 1.4225 -4.7761
C -1.2229 -0.6533 3.3038
H 0.1298 -4.9517 3.9062

Frequencies (harmonic, cm-1): 12, 25, 32, 43, 59, 85, 105, 132, 161, 217, 230, 238, 256, 279, 296, 323, 346, 364, 413, 420, 450, 472, 506, 545, 551, 626, 651, 708, 752, 755, 825, 832, 840, 852, 880, 928, 929, 960, 961, 968, 972, 975, 986, 1009, 1030, 1039, 1051, 1064, 1124, 1137, 1140, 1162, 1206, 1208, 1233, 1245, 1282, 1295, 1297, 1326, 1342, 1344, 1349, 1395, 1400, 1418, 1418, 1426, 1437, 1447, 1493, 1496, 1497, 1500, 1504, 1508, 1516, 1555, 1611, 1663, 1688, 1708, 2996, 3027, 3027, 3030, 3032, 3039, 3098, 3104, 3105, 3116, 3119, 3127, 3162, 3167, 3171, 3171, 3190, 3193, 3194, 3261
Zero-point energy: 195.6 kcal/mol
Entropy at 298.15 K (vibrations below 60 cm^-1 counted as 60): 560.7 J/(mol K)
Rotational constants (GHz): 1.015, 0.187, 0.167

## C=C(CO/C=C/C(C)C)c1ccc(OC)cc1, C15H20O2

37
C=C(CO/C=C/C(C)C)c1ccc(OC)cc1
O -3.3208 1.7038 4.0741
C 3.3256 0.2676 -2.6911
H 1.3431 -0.7060 -2.6172
H -2.0727 2.4120 1.7534
H 0.2821 -2.2417 -1.2578
C -2.2351 -1.3637 2.5095
H -3.8155 3.5578 4.6574
C 2.1372 -0.3217 -1.9879
H -2.2496 -2.4179 2.7478
C -2.1344 1.3584 1.9768
C -2.7866 -0.4682 3.4042
C 3.9763 -0.7676 -3.6063
H 4.0546 0.5674 -1.9330
C -1.6356 -0.9316 1.3174
H -3.8161 3.3368 2.8944
C -0.0547 -1.4159 -0.6265
H -2.2748 3.4712 3.7763
H -1.0993 0.8201 0.1959
H -3.2433 -0.8042 4.3238
C -3.2981 3.0953 3.8238
H -2.3204 -3.5402 0.8764
H 2.8418 0.0009 -0.0216
H 4.2947 -1.6444 -3.0446
H 3.7824 1.9263 -4.0161
C -2.7481 0.9025 3.1380
H 2.5031 2.2718 -2.8435
C -1.5189 -3.1651 0.2571
H -0.4666 -0.6400 -1.2819
O 1.0423 -0.8822 0.0970
H 3.2669 -1.0952 -4.3686
H 2.1712 1.2443 -4.2382
H 4.8438 -0.3481 -4.1165
C -1.0907 -1.8991 0.3433
C 2.9242 1.5049 -3.4919
H -1.0789 -3.8502 -0.4534
C -1.5808 0.4402 1.0857
C 2.0517 -0.3782 -0.6563

Frequencies (harmonic, cm-1): 20, 30, 32, 64, 88, 101, 107, 127, 172, 187, 231, 238, 250, 282, 284, 294, 317, 338, 370, 421, 448, 462, 468, 498, 507, 533, 594, 639, 653, 698, 722, 759, 820, 823, 828, 850, 879, 919, 929, 947, 960, 971, 971, 978, 983, 1021, 1029, 1037, 1081, 1136, 1139, 1142, 1159, 1183, 1203, 1208, 1213, 1227, 1262, 1287, 1295, 1328, 1341, 1342, 1344, 1354, 1393, 1400, 1407, 1418, 1446, 1464, 1480, 1493, 1496, 1506, 1508, 1516, 1517, 1518, 1558, 1621, 1661, 1683, 1703, 2998, 3022, 3026, 3027, 3030, 3056, 3091, 3098, 3104, 3115, 3118, 3154, 3158, 3167, 3188, 3190, 3195, 3208, 3221, 3243
Zero-point energy: 199.2 kcal/mol
Entropy at 298.15 K (vibrations below 60 cm^-1 counted as 60): 567.3 J/(mol K)
Rotational constants (GHz): 0.846, 0.177, 0.152

## C=C(CO/C=C\C(C)C)c1ccc(OC)cc1, C15H20O2

37
C=C(CO/C=C\C(C)C)c1ccc(OC)cc1
H 3.0858 0.2828 -1.5323
C -2.3405 -0.2162 -0.7313
C 3.0027 2.5639 -2.5535
H 2.4705 -1.4314 0.0911
H 3.0843 3.4886 -3.1142
H 1.3697 -2.9779 3.2621
H -4.4813 -0.1756 -0.3641
H -3.9388 0.9574 -1.6087
C 1.8598 1.8117 -0.6268
C -0.5010 -1.1225 2.9176
H -1.5382 -0.7087 -2.6818
O -1.5626 -0.8594 2.0120
C -2.1325 -1.5865 -0.1608
H 2.6110 1.7779 -3.2014
H -1.5163 1.0180 -2.3123
H -4.0332 -0.7678 -1.9651
C -3.7859 -0.0382 -1.1911
H -0.5237 -0.2964 3.6279
O 2.1167 2.8333 -1.4846
C 0.6306 1.1154 1.3241
H -1.5717 -2.8594 1.4440
C -1.3720 0.0233 -1.8881
C 1.1864 -0.1694 1.2521
H -0.6912 -2.0488 3.4678
H 2.6796 -2.2658 2.1721
H -2.3083 -2.4368 -0.8101
H 3.9883 2.2733 -2.1858
H -0.3380 -0.0618 -1.5546
C -1.7419 -1.8494 1.0843
C 2.0639 -0.4357 0.2034
H -2.1280 0.5105 0.0540
H -0.0768 1.3550 2.1050
C 0.8427 -1.2120 2.2402
H 0.5384 3.0850 0.4653
C 0.9652 2.0940 0.4063
C 1.6759 -2.2075 2.5677
C 2.4103 0.5373 -0.7304

Frequencies (harmonic, cm-1): 31, 36, 48, 53, 77, 92, 102, 137, 176, 203, 235, 244, 252, 263, 289, 311, 328, 356, 385, 416, 422, 453, 482, 511, 532, 563, 625, 645, 678, 693, 725, 760, 783, 822, 824, 838, 850, 917, 932, 939, 945, 954, 957, 974, 975, 984, 1029, 1046, 1081, 1127, 1136, 1140, 1142, 1183, 1186, 1200, 1201, 1213, 1255, 1288, 1306, 1320, 1338, 1339, 1354, 1359, 1385, 1398, 1415, 1436, 1442, 1461, 1480, 1493, 1495, 1501, 1507, 1508, 1516, 1517, 1556, 1620, 1660, 1679, 1719, 3020, 3021, 3023, 3025, 3065, 3090, 3092, 3092, 3102, 3113, 3115, 3137, 3148, 3159, 3166, 3187, 3194, 3209, 3219, 3238
Zero-point energy: 199.1 kcal/mol
Entropy at 298.15 K (vibrations below 60 cm^-1 counted as 60): 563.7 J/(mol K)
Rotational constants (GHz): 0.571, 0.360, 0.256

## C=C(CO/C=C/C(F)(F)F)C(F)(F)F, C7H6F6O

20
C=C(CO/C=C/C(F)(F)F)C(F)(F)F
C -0.8620 -1.7881 0.4917
C 1.3272 1.0892 0.3880
C -2.0910 -2.2883 -0.2067
H -0.6997 -3.4370 1.7744
F -2.5103 -3.4633 0.2511
F 0.8393 4.2693 -0.6343
H 2.1941 1.2971 0.9960
H -1.1594 0.2941 0.1100
O 0.7718 -0.0885 0.7206
F -1.8736 -2.4233 -1.5245
F 2.6944 3.3704 -0.0048
C -0.3786 -0.4622 -0.0122
C -0.2911 -2.4883 1.4649
C 0.9122 1.9351 -0.5567
F 2.0860 3.2730 -2.0703
H -0.1362 -0.5292 -1.0768
H 0.5909 -2.1134 1.9588
H 0.0537 1.7670 -1.1865
F -3.1052 -1.4190 -0.0749
C 1.6377 3.2054 -0.8079

Frequencies (harmonic, cm-1): 18, 33, 62, 64, 80, 130, 170, 204, 243, 283, 305, 360, 419, 421, 427, 485, 522, 574, 586, 598, 606, 669, 728, 765, 817, 822, 911, 973, 975, 984, 1025, 1062, 1144, 1167, 1172, 1174, 1222, 1272, 1284, 1299, 1362, 1367, 1382, 1452, 1455, 1515, 1716, 1730, 3019, 3062, 3182, 3230, 3235, 3280
Zero-point energy: 81.5 kcal/mol
Entropy at 298.15 K (vibrations below 60 cm^-1 counted as 60): 492.4 J/(mol K)
Rotational constants (GHz): 1.630, 0.228, 0.215